A relaxed molecule, computed positions (Å). Atoms in the order of the SMILES, hydrogens last

{"atoms": ["C", "S", "O", "O", "C", "N", "C", "C", "C", "C", "C", "C", "N", "C", "C", "H", "H", "H", "H", "H", "H", "H", "H", "H", "H"],
 "positions": [[2.552, -2.575, 0.836], [3.417, -1.069, 1.112], [4.134, -0.713, -0.076], [4.104, -1.141, 2.367], [2.13, 0.142, 1.3], [0.918, -0.198, 1.266], [-0.076, 0.864, 1.406], [-1.009, 0.845, 0.226], [-1.741, -0.308, -0.065], [-2.6, -0.342, -1.151], [-2.733, 0.788, -1.962], [-3.619, 0.758, -3.09], [-4.335, 0.733, -4.001], [-2.006, 1.943, -1.681], [-1.146, 1.963, -0.591], [1.947, -2.479, -0.06], [3.333, -3.32, 0.702], [1.942, -2.802, 1.703], [2.52, 1.156, 1.433], [0.388, 1.849, 1.508], [-0.636, 0.653, 2.319], [-1.627, -1.183, 0.561], [-3.167, -1.233, -1.377], [-2.114, 2.812, -2.314], [-0.576, 2.858, -0.376]]}

Bonds of each atom but hydrogen, with their lengths:
C1: S2 1.759, H16 1.085, H17 1.088, H18 1.084
S2: C1 1.759, O3 1.433, O4 1.433, C5 1.777
O3: S2 1.433
O4: S2 1.433
C5: S2 1.777, N6 1.259, H19 1.095
N6: C5 1.259, C7 1.461
C7: N6 1.461, C8 1.504, H20 1.094, H21 1.092
C8: C7 1.504, C9 1.396, C15 1.391
C9: C8 1.396, C10 1.385, H22 1.082
C10: C9 1.385, C11 1.397, H23 1.080
C11: C10 1.397, C12 1.435, C14 1.393
C12: C11 1.435, N13 1.159
N13: C12 1.159
C14: C11 1.393, C15 1.389, H24 1.081
C15: C8 1.391, C14 1.389, H25 1.083

Double bonds: S2=O3, S2=O4, C5=N6
Triple bond: C12#N13
Aromatic bonds: C8:C9, C8:C15, C9:C10, C10:C11, C11:C14, C14:C15

SMILES: CS(=O)(=O)/C=N/Cc1ccc(C#N)cc1